Calculated reaction enthalpies from bond strengths (isolated molecules, 298.15 K, bond dissociation enthalpies in kJ/mol, ±2 kJ/mol)

COC1COC(Cl)C1 + N -> CON + ClC1CCCO1
Broken: O-C in COC1COC(Cl)C1 353.9, N-H in N 448.6
Formed: O-N in CON 231.3, C-H in ClC1CCCO1 412.5
ΔH = 802.5 - 643.8 = 158.7 kJ/mol

COC1COC(P(C)(C)=O)C1 + Cl -> COC1CC(P(C)(C)=O)OC1Cl + [H][H]
Broken: C-H in COC1COC(P(C)(C)=O)C1 393.1, Cl-H in Cl 431.1
Formed: C-Cl in COC1CC(P(C)(C)=O)OC1Cl 345.8, H-H in [H][H] 435.4
ΔH = 824.2 - 781.2 = 43.0 kJ/mol

COC1COC(SC)C1 + F -> COC1COC(F)C1 + CS
Broken: C-S in COC1COC(SC)C1 296.7, F-H in F 570.3
Formed: C-F in COC1COC(F)C1 492.5, S-H in CS 360.3
ΔH = 867.0 - 852.8 = 14.2 kJ/mol

COOC1CC(C#N)CO1 + [H][H] -> CO + N#CC1COC(O)C1
Broken: O-O in COOC1CC(C#N)CO1 165.1, H-H in [H][H] 435.4
Formed: O-H in CO 438.1, O-H in N#CC1COC(O)C1 449.3
ΔH = 600.5 - 887.4 = -286.9 kJ/mol

COOC1CC(OC(C)=O)CO1 + O -> CO + COOC1CC(OC=O)CO1
Broken: C-C in COOC1CC(OC(C)=O)CO1 396.2, O-H in O 496.4
Formed: C-O in CO 384.1, C-H in COOC1CC(OC=O)CO1 415.0
ΔH = 892.6 - 799.1 = 93.5 kJ/mol